## Conformers, calculated (isolated molecules, atoms numbered as in the SMILES, hydrogens last, ±0.1 kcal/mol)

### C=C(C)[C@H]1CC[C@H](c2cccs2)C1=O

{"conformer": "1", "shape": "C1-C2-C4-C5 -13°; C6-C7-C8-C9 141°", "relative_energy_kcal_per_mol": 0.00}
{"conformer": "2", "shape": "C1-C2-C4-C5 119°; C6-C7-C8-C9 -143°", "relative_energy_kcal_per_mol": 0.04}
{"conformer": "3", "shape": "C1-C2-C4-C5 -11°; C6-C7-C8-C9 -145°", "relative_energy_kcal_per_mol": 0.22}
{"conformer": "4", "shape": "C1-C2-C4-C5 -10°; C6-C7-C8-C9 150°", "relative_energy_kcal_per_mol": 0.70}
{"conformer": "5", "shape": "C1-C2-C4-C5 -114°; C6-C7-C8-C9 -131°", "relative_energy_kcal_per_mol": 1.15}

### C=C(C)[C@H]1CC[C@@H](c2cccs2)C1=O

{"conformer": "1", "shape": "C1-C2-C4-C5 112°; C6-C7-C8-C9 155°", "relative_energy_kcal_per_mol": 0.00}
{"conformer": "2", "shape": "C1-C2-C4-C5 -7°; C6-C7-C8-C9 -130°", "relative_energy_kcal_per_mol": 0.33}
{"conformer": "3", "shape": "C1-C2-C4-C5 -22°; C6-C7-C8-C9 126°", "relative_energy_kcal_per_mol": 0.55}
{"conformer": "4", "shape": "C1-C2-C4-C5 -9°; C6-C7-C8-C9 82°", "relative_energy_kcal_per_mol": 0.86}

### C=C[C@H]1CC[C@H](B(O)O)C1=O

{"conformer": "1", "shape": "C1-C2-C3-C4 121°; C5-C6-B7-O8 -152°; C6-B7-O8-H21 4°; C6-B7-O9-H22 179°; hydrogen bond O8-H···O11 1.98 Å", "relative_energy_kcal_per_mol": 0.00}
{"conformer": "2", "shape": "C1-C2-C3-C4 123°; C5-C6-B7-O8 -154°; C6-B7-O8-H21 5°; C6-B7-O9-H22 -1°; hydrogen bond O8-H···O11 1.99 Å", "relative_energy_kcal_per_mol": 2.86}

### C=C[C@H]1CC[C@@H](C(=C)C)C1=O

{"conformer": "1", "shape": "C1-C2-C3-C4 13°; C5-C6-C7-C8 9°", "relative_energy_kcal_per_mol": 0.00}
{"conformer": "2", "shape": "C1-C2-C3-C4 2°; C5-C6-C7-C8 -117°", "relative_energy_kcal_per_mol": 0.28}
{"conformer": "3", "shape": "C1-C2-C3-C4 121°; C5-C6-C7-C8 9°", "relative_energy_kcal_per_mol": 0.40}
{"conformer": "4", "shape": "C1-C2-C3-C4 -119°; C5-C6-C7-C8 15°", "relative_energy_kcal_per_mol": 0.89}
{"conformer": "5", "shape": "C1-C2-C3-C4 12°; C5-C6-C7-C8 -127°", "relative_energy_kcal_per_mol": 0.91}

### C=C[C@H]1CC[C@H](C(=O)O)C1=O

{"conformer": "1", "shape": "C1-C2-C3-C4 11°; C5-C6-C7-O8 22°; C6-C7-O9-H21 11°; hydrogen bond O9-H···O11 1.85 Å", "relative_energy_kcal_per_mol": 0.00}
{"conformer": "2", "shape": "C1-C2-C3-C4 124°; C5-C6-C7-O8 21°; C6-C7-O9-H21 11°; hydrogen bond O9-H···O11 1.85 Å", "relative_energy_kcal_per_mol": 0.50}
{"conformer": "3", "shape": "C1-C2-C3-C4 12°; C5-C6-C7-O8 -33°; C6-C7-O9-H21 176°", "relative_energy_kcal_per_mol": 0.73}

### C=C[C@H]1CC[C@@H](C(=O)O)C1=O

{"conformer": "1", "shape": "C1-C2-C3-C4 12°; C5-C6-C7-O8 -17°; C6-C7-O9-H21 -12°; hydrogen bond O9-H···O11 1.91 Å", "relative_energy_kcal_per_mol": 0.00}
{"conformer": "2", "shape": "C1-C2-C3-C4 3°; C5-C6-C7-O8 -22°; C6-C7-O9-H21 -11°; hydrogen bond O9-H···O11 1.85 Å", "relative_energy_kcal_per_mol": 0.13}
{"conformer": "3", "shape": "C1-C2-C3-C4 120°; C5-C6-C7-O8 -18°; C6-C7-O9-H21 -12°; hydrogen bond O9-H···O11 1.89 Å", "relative_energy_kcal_per_mol": 0.17}
{"conformer": "4", "shape": "C1-C2-C3-C4 124°; C5-C6-C7-O8 73°; C6-C7-O9-H21 179°", "relative_energy_kcal_per_mol": 1.42}
{"conformer": "5", "shape": "C1-C2-C3-C4 -113°; C5-C6-C7-O8 -16°; C6-C7-O9-H21 -11°; hydrogen bond O9-H···O11 1.91 Å", "relative_energy_kcal_per_mol": 1.59}